Bond lengths and angles (computed, gas phase, atoms numbered as in the SMILES, hydrogens last):

**FC(F)(F)[C@@H]1CC[C@@H](Br)[C@@H](S)C1**

| bond | length (Å) |
| --- | --- |
| F1-C2 | 1.339 |
| C2-F3 | 1.342 |
| C2-F4 | 1.339 |
| C2-C5 | 1.509 |
| C5-C6 | 1.528 |
| C6-C7 | 1.529 |
| C7-C8 | 1.515 |
| C8-Br9 | 1.953 |
| C8-C10 | 1.525 |
| C10-S11 | 1.821 |
| C10-C12 | 1.533 |
| C12-C5 | 1.529 |
| C5-H13 | 1.092 |
| C6-H14 | 1.089 |
| C6-H15 | 1.093 |
| C7-H16 | 1.090 |
| C7-H17 | 1.089 |
| C8-H18 | 1.090 |
| C10-H19 | 1.088 |
| S11-H20 | 1.338 |
| C12-H21 | 1.092 |
| C12-H22 | 1.089 |

| angle | value (degrees) |
| --- | --- |
| F1-C2-F3 | 107.0 |
| F1-C2-F4 | 107.1 |
| F1-C2-C5 | 111.7 |
| F3-C2-F4 | 107.0 |
| F3-C2-C5 | 112.2 |
| F4-C2-C5 | 111.7 |
| C2-C5-C6 | 110.9 |
| C2-C5-C12 | 110.3 |
| C6-C5-C12 | 111.1 |
| C5-C6-C7 | 110.9 |
| C6-C7-C8 | 109.5 |
| C7-C8-Br9 | 110.7 |
| C7-C8-C10 | 113.2 |
| Br9-C8-C10 | 111.3 |

**FC(F)(F)[C@@H]1CC[C@H](Br)[C@@H](S)C1**

| bond | length (Å) |
| --- | --- |
| F1-C2 | 1.339 |
| C2-F3 | 1.340 |
| C2-F4 | 1.340 |
| C2-C5 | 1.509 |
| C5-C6 | 1.528 |
| C6-C7 | 1.523 |
| C7-C8 | 1.519 |
| C8-Br9 | 1.970 |
| C8-C10 | 1.525 |
| C10-S11 | 1.830 |
| C10-C12 | 1.527 |
| C12-C5 | 1.529 |
| C5-H13 | 1.093 |
| C6-H14 | 1.089 |
| C6-H15 | 1.091 |
| C7-H16 | 1.088 |
| C7-H17 | 1.093 |
| C8-H18 | 1.086 |
| C10-H19 | 1.087 |
| S11-H20 | 1.338 |
| C12-H21 | 1.091 |
| C12-H22 | 1.089 |

| angle | value (degrees) |
| --- | --- |
| F1-C2-F3 | 107.0 |
| F1-C2-F4 | 107.0 |
| F1-C2-C5 | 111.6 |
| F3-C2-F4 | 107.0 |
| F3-C2-C5 | 112.2 |
| F4-C2-C5 | 111.7 |
| C2-C5-C6 | 111.1 |
| C2-C5-C12 | 110.3 |
| C6-C5-C12 | 110.7 |
| C5-C6-C7 | 110.3 |
| C6-C7-C8 | 112.5 |
| C7-C8-Br9 | 109.9 |
| C7-C8-C10 | 113.3 |
| Br9-C8-C10 | 108.3 |

**FC(F)(F)[C@@H]1CC[C@@H](S)[C@H](Cc2ccccc2)C1**

| bond | length (Å) |
| --- | --- |
| F1-C2 | 1.340 |
| C2-F3 | 1.340 |
| C2-F4 | 1.341 |
| C2-C5 | 1.508 |
| C5-C6 | 1.524 |
| C6-C7 | 1.524 |
| C7-C8 | 1.526 |
| C8-S9 | 1.821 |
| C8-C10 | 1.532 |
| C10-C11 | 1.540 |
| C11-C12 | 1.507 |
| C12:C13 | 1.396 |
| C13:C14 | 1.391 |
| C14:C15 | 1.391 |
| C15:C16 | 1.390 |
| C16:C17 | 1.391 |
| C10-C18 | 1.531 |
| C18-C5 | 1.524 |
| C17:C12 | 1.397 |
| C5-H19 | 1.094 |
| C6-H20 | 1.089 |
| C6-H21 | 1.093 |
| C7-H22 | 1.095 |
| C7-H23 | 1.089 |
| C8-H24 | 1.094 |
| S9-H25 | 1.339 |
| C10-H26 | 1.097 |
| C11-H27 | 1.092 |
| C11-H28 | 1.089 |
| C13-H29 | 1.083 |
| C14-H30 | 1.081 |
| C15-H31 | 1.081 |
| C16-H32 | 1.081 |
| C17-H33 | 1.083 |
| C18-H34 | 1.093 |
| C18-H35 | 1.091 |

| angle | value (degrees) |
| --- | --- |
| F1-C2-F3 | 107.0 |
| F1-C2-F4 | 106.8 |
| F1-C2-C5 | 111.7 |
| F3-C2-F4 | 107.0 |
| F3-C2-C5 | 112.3 |
| F4-C2-C5 | 111.7 |
| C2-C5-C6 | 111.4 |
| C2-C5-C18 | 111.0 |
| C6-C5-C18 | 110.2 |
| C5-C6-C7 | 109.8 |
| C6-C7-C8 | 112.2 |
| C7-C8-S9 | 110.1 |
| C7-C8-C10 | 111.7 |
| S9-C8-C10 | 113.4 |

**FC(F)(F)[C@@H]1CC[C@H](S)[C@@H](Cc2ccccc2)C1**

| bond | length (Å) |
| --- | --- |
| F1-C2 | 1.341 |
| C2-F3 | 1.340 |
| C2-F4 | 1.340 |
| C2-C5 | 1.508 |
| C5-C6 | 1.528 |
| C6-C7 | 1.524 |
| C7-C8 | 1.528 |
| C8-S9 | 1.822 |
| C8-C10 | 1.535 |
| C10-C11 | 1.540 |
| C11-C12 | 1.505 |
| C12:C13 | 1.396 |
| C13:C14 | 1.389 |
| C14:C15 | 1.392 |
| C15:C16 | 1.389 |
| C16:C17 | 1.392 |
| C10-C18 | 1.530 |
| C18-C5 | 1.529 |
| C17:C12 | 1.394 |
| C5-H19 | 1.093 |
| C6-H20 | 1.092 |
| C6-H21 | 1.089 |
| C7-H22 | 1.094 |
| C7-H23 | 1.089 |
| C8-H24 | 1.092 |
| S9-H25 | 1.337 |
| C10-H26 | 1.092 |
| C11-H27 | 1.091 |
| C11-H28 | 1.093 |
| C13-H29 | 1.083 |
| C14-H30 | 1.081 |
| C15-H31 | 1.081 |
| C16-H32 | 1.081 |
| C17-H33 | 1.083 |
| C18-H34 | 1.091 |
| C18-H35 | 1.092 |

| angle | value (degrees) |
| --- | --- |
| F1-C2-F3 | 106.9 |
| F1-C2-F4 | 106.9 |
| F1-C2-C5 | 112.3 |
| F3-C2-F4 | 106.9 |
| F3-C2-C5 | 111.7 |
| F4-C2-C5 | 111.8 |
| C2-C5-C6 | 110.9 |
| C2-C5-C18 | 110.6 |
| C6-C5-C18 | 111.2 |
| C5-C6-C7 | 110.4 |
| C6-C7-C8 | 112.4 |
| C7-C8-S9 | 112.7 |
| C7-C8-C10 | 111.9 |
| S9-C8-C10 | 112.6 |